Bond dissociation enthalpy by substituent, calculated (isolated molecules, 298.15 K, ±0.5 kcal/mol)

substituent: molecule, product, bond dissociation enthalpy (kcal/mol)
ethyl: CCc1cnc(Cc2ccccc2)cn1, CCc1[c]nc(Cc2ccccc2)cn1 + [H], 106.8
methoxy: COc1cnc(Cc2ccccc2)cn1, COc1[c]nc(Cc2ccccc2)cn1 + [H], 107.4
H: c1ccc(Cc2cnccn2)cc1, [c]1cncc(Cc2ccccc2)n1 + [H], 107.3
ethynyl: C#Cc1cnc(Cc2ccccc2)cn1, C#Cc1[c]nc(Cc2ccccc2)cn1 + [H], 107.9
acetyl: CC(=O)c1cnc(Cc2ccccc2)cn1, CC(=O)c1[c]nc(Cc2ccccc2)cn1 + [H], 108.9
hydroxymethyl: OCc1cnc(Cc2ccccc2)cn1, OCc1[c]nc(Cc2ccccc2)cn1 + [H], 106.8
tert-butyl: CC(C)(C)c1cnc(Cc2ccccc2)cn1, CC(C)(C)c1[c]nc(Cc2ccccc2)cn1 + [H], 106.0
bromo: Brc1cnc(Cc2ccccc2)cn1, Brc1[c]nc(Cc2ccccc2)cn1 + [H], 108.5

hydroxymethyl: CC(=O)NCC(O)(O)CO, [CH2]NC(C)=O + OC[C](O)O, 87.3
methoxy: COC(O)(O)CNC(C)=O, CO[C](O)O + [CH2]NC(C)=O, 88.5
4-chlorophenyl: CC(=O)NCC(O)(O)c1ccc(Cl)cc1, [CH2]NC(C)=O + O[C](O)c1ccc(Cl)cc1, 76.2
2-furyl: CC(=O)NCC(O)(O)c1ccco1, [CH2]NC(C)=O + O[C](O)c1ccco1, 75.4
2-oxopropyl: CC(=O)CC(O)(O)CNC(C)=O, CC(=O)C[C](O)O + [CH2]NC(C)=O, 83.5
cyano: CC(=O)NCC(O)(O)C#N, [CH2]NC(C)=O + N#C[C](O)O, 80.6
H: CC(=O)NCC(O)O, [CH2]NC(C)=O + O[CH]O, 87.8

hydroxymethyl: COC(=O)CNC(=O)NCCO, COC(=O)[CH]NC(=O)NCCO + [H], 85.0
methylthio: COC(=O)CNC(=O)NCSC, COC(=O)[CH]NC(=O)NCSC + [H], 83.8
nitro: COC(=O)CNC(=O)NC[N+](=O)[O-], COC(=O)[CH]NC(=O)NC[N+](=O)[O-] + [H], 84.9
H: CNC(=O)NCC(=O)OC, CNC(=O)N[CH]C(=O)OC + [H], 83.1
acetamido: COC(=O)CNC(=O)NCNC(C)=O, COC(=O)[CH]NC(=O)NCNC(C)=O + [H], 83.5
aminomethyl: COC(=O)CNC(=O)NCCN, COC(=O)[CH]NC(=O)NCCN + [H], 82.7
bromo: COC(=O)CNC(=O)NCBr, COC(=O)[CH]NC(=O)NCBr + [H], 84.3
carbamoyl: COC(=O)CNC(=O)NCC(N)=O, COC(=O)[CH]NC(=O)NCC(N)=O + [H], 84.0